Enthalpies of homolysis (computed, isolated molecules, 298.15 K, ±0.019 eV)

**O=Cc1ccoc1**

bond: radicals formed; enthalpy of homolysis (eV)
C-H: O=Cc1[c]coc1 + [H]; 5.277
C-H: O=Cc1c[c]oc1 + [H]; 5.221
C-H: O=Cc1[c]occ1 + [H]; 5.198
C-C: [CH]=O + [c]1ccoc1; 4.594
C-H: O=[C]c1ccoc1 + [H]; 3.922

**FC1CCCCO1**

C-F: [F] + [CH]1CCCCO1; 5.138
C-H: FC1[CH]CCCO1 + [H]; 4.369
C-H: FC1CC[CH]CO1 + [H]; 4.352
C-H: FC1C[CH]CCO1 + [H]; 4.322
C-H: F[C]1CCCCO1 + [H]; 4.279
C-H: FC1CCC[CH]O1 + [H]; 4.233

**C=CC(CC(C=C)[Si](C)(C)C)OC(C)=O**

C-H: [CH]=CC(CC(C=C)[Si](C)(C)C)OC(C)=O + [H]; 4.845
C-H: [CH]=CC(CC(C=C)OC(C)=O)[Si](C)(C)C + [H]; 4.836
C-H: C=[C]C(CC(C=C)[Si](C)(C)C)OC(C)=O + [H]; 4.759
C-H: C=[C]C(CC(C=C)OC(C)=O)[Si](C)(C)C + [H]; 4.644
C-H: [CH2][Si](C)(C)C(C=C)CC(C=C)OC(C)=O + [H]; 4.393
C-C: [CH]=C + C=CC(C[CH]OC(C)=O)[Si](C)(C)C; 4.335
C-O: C=CC([O])CC(C=C)[Si](C)(C)C + C[C]=O; 4.333
C-H: [CH2]C(=O)OC(C=C)CC(C=C)[Si](C)(C)C + [H]; 4.286
C-C: C=CC(C[CH][Si](C)(C)C)OC(C)=O + [CH]=C; 4.247
C-H: C=CC([CH]C(C=C)[Si](C)(C)C)OC(C)=O + [H]; 4.232
C-C: C=CC(CC(C=C)[Si](C)(C)C)O[C]=O + [CH3]; 4.052
C-Si: C=CC(CC(C=C)[Si](C)C)OC(C)=O + [CH3]; 4.026
C-H: C=C[C](CC(C=C)[Si](C)(C)C)OC(C)=O + [H]; 3.694
C-H: C=C[C](CC(C=C)OC(C)=O)[Si](C)(C)C + [H]; 3.637
C-O: C=C[CH]CC(C=C)[Si](C)(C)C + CC([O])=O; 3.320
C-C: [CH2]C(C=C)OC(C)=O + C=C[CH][Si](C)(C)C; 3.267
C-Si: C=C[CH]CC(C=C)OC(C)=O + C[Si](C)C; 3.258
C-C: C=C[CH]OC(C)=O + [CH2]C(C=C)[Si](C)(C)C; 3.166

**Clc1ccnc(Br)n1**

C-H: Clc1[c]cnc(Br)n1 + [H]; 5.056
C-H: Clc1c[c]nc(Br)n1 + [H]; 4.697
C-Cl: [Cl] + Brc1n[c]ccn1; 3.999
C-Br: Clc1ccn[c]n1 + [Br]; 3.364

**CC(=O)N=CC=O**

C-H: [CH2]C(=O)N=CC=O + [H]; 4.207
C-H: CC(=O)N=[C]C=O + [H]; 4.204
C-H: CC(=O)N=C[C]=O + [H]; 3.641
C-C: [CH]=NC(C)=O + [CH]=O; 3.552
C-N: C[C]=O + [N]=CC=O; 3.290
C-C: [CH3] + O=[C]N=CC=O; 2.777

**BCCC(=O)O**

O-H: BCCC([O])=O + [H]; 4.734
C-O: BCC[C]=O + [OH]; 4.695
B-H: [BH]CCC(=O)O + [H]; 4.523
C-B: [BH2] + [CH2]CC(=O)O; 4.421
C-C: BC[CH2] + O=[C]O; 3.950
C-H: B[CH]CC(=O)O + [H]; 3.901
C-H: BC[CH]C(=O)O + [H]; 3.892
C-C: B[CH2] + [CH2]C(=O)O; 3.299

**O=C(O)C(Cc1ccccc1)NC(F)F**

C-F: O=C(O)C(Cc1ccccc1)N[CH]F + [F]; 5.272
C-H: O=C(O)C(Cc1cc[c]cc1)NC(F)F + [H]; 4.897
C-H: O=C(O)C(Cc1[c]cccc1)NC(F)F + [H]; 4.883
C-H: O=C(O)C(Cc1c[c]ccc1)NC(F)F + [H]; 4.883
O-H: [O]C(=O)C(Cc1ccccc1)NC(F)F + [H]; 4.782
C-O: O=[C]C(Cc1ccccc1)NC(F)F + [OH]; 4.754
C-C: [CH2]C(NC(F)F)C(=O)O + [c]1ccccc1; 4.527
N-H: O=C(O)C(Cc1ccccc1)[N]C(F)F + [H]; 4.519
C-H: O=C(O)C(Cc1ccccc1)N[C](F)F + [H]; 4.367
C-N: [NH]C(Cc1ccccc1)C(=O)O + F[CH]F; 4.161
C-H: O=C(O)C([CH]c1ccccc1)NC(F)F + [H]; 4.011
C-C: O=[C]O + FC(F)N[CH]Cc1ccccc1; 3.756
C-N: O=C(O)[CH]Cc1ccccc1 + [NH]C(F)F; 3.662
C-H: O=C(O)[C](Cc1ccccc1)NC(F)F + [H]; 3.583
C-C: O=C(O)[CH]NC(F)F + [CH2]c1ccccc1; 2.707